## Calculated electron affinities of radicals (gas phase, 298.15 K, from a machine-learned potential, ±2 kJ/mol)

radical: anion | electron affinity (kJ/mol)
- [NH]c1ccc2ccc([N+](=O)[O-])nc2c1: [NH-]c1ccc2ccc([N+](=O)[O-])nc2c1 | 255.1
- [NH]c1ccc2ccc([N+](=O)[O-])cc2n1: [NH-]c1ccc2ccc([N+](=O)[O-])cc2n1 | 279.4
- [O]C(=O)c1ccc2ccc(C(=O)O)cc2n1: O=C(O)c1ccc2ccc(C(=O)[O-])nc2c1 | 369.1
- [O]C(=O)c1ccc2ccc(Br)nc2c1: O=C([O-])c1ccc2ccc(Br)nc2c1 | 377.6
- [O]C(=O)c1ccc2ccc(C(=O)O)nc2c1: O=C([O-])c1ccc2ccc(C(=O)O)nc2c1 | 398.0